**Electron affinities of radicals, calculated (isolated molecules, 298.15 K, from a machine-learned potential, ±0.02 eV)**

{"radical": "COC(=O)[CH]C=NCF", "anion": "COC(=O)[CH-]C=NCF", "electron_affinity_ev": 2.527}
{"radical": "COC(=O)[CH]C=NCN", "anion": "COC(=O)[CH-]C=NCN", "electron_affinity_ev": 2.384}
{"radical": "COC(=O)CC=NC[NH]", "anion": "COC(=O)CC=NC[NH-]", "electron_affinity_ev": 1.104}
{"radical": "COC(=O)[CH]C=NCNC(C)=O", "anion": "COC(=O)[CH-]C=NCNC(C)=O", "electron_affinity_ev": 2.656}
{"radical": "COC(=O)CC=NC[N]C(C)=O", "anion": "COC(=O)CC=NC[N-]C(C)=O", "electron_affinity_ev": 2.929}
{"radical": "[CH2]C(=O)NCN=CCC(=O)OC", "anion": "[CH2-]C(=O)NCN=CCC(=O)OC", "electron_affinity_ev": 1.791}
{"radical": "COC(=O)[CH]C=NCO", "anion": "COC(=O)[CH-]C=NCO", "electron_affinity_ev": 2.590}
{"radical": "COC(=O)CC=NC[O]", "anion": "COC(=O)CC=NC[O-]", "electron_affinity_ev": 2.423}
{"radical": "COC(=O)[CH]C=NCOC(C)=O", "anion": "COC(=O)[CH-]C=NCOC(C)=O", "electron_affinity_ev": 2.629}
{"radical": "[CH2]C(=O)OCN=CCC(=O)OC", "anion": "[CH2-]C(=O)OCN=CCC(=O)OC", "electron_affinity_ev": 2.131}
{"radical": "COC(=O)[CH]C=NCS", "anion": "COC(=O)[CH-]C=NCS", "electron_affinity_ev": 2.502}
{"radical": "COC(=O)CC=NC[S]", "anion": "COC(=O)CC=NC[S-]", "electron_affinity_ev": 2.333}
{"radical": "COC(=O)[CH]C=NCSC", "anion": "COC(=O)[CH-]C=NCSC", "electron_affinity_ev": 2.517}